**Enthalpies of isomers (computed, gas phase, 298.15 K)**

C12H26N3OP (±3 kJ/mol):

isomer,enthalpy above the lowest of these (kJ/mol)
CO[C@]12CNCCN[C@@H]1CC[C@H](N)[C@H]2P(C)C,0.0
CP(C)[C@]1(NN)CCC[C@@H]2NCCCC[C@H]2O1,35.3

C8H14O3 (±2 kJ/mol):

isomer,enthalpy above the lowest of these (kJ/mol)
CC(C)/C(O)=C/C(=O)CCO,0.0
CC(C)(C)CC(=O)C(=O)CO,30.4
COCC(=O)C(=O)CC(C)C,91.7

C12H16N4O2S (±3 kJ/mol):

isomer,enthalpy above the lowest of these (kJ/mol)
CC(=O)N(CN)[C@]1(C(=O)c2ccncn2)CCCS1,0.0
COC(=O)c1c(C#N)cc(CSC)nc1N(C)CN,50.5
CC(=O)Nc1cc(C(=O)C[C@H]2C[C@H]3N[C@H]3CN2)sn1,72.8
O=C(O)[C@H]1NCC[C@H]2C[C@H](S)[C@]21/C=C\c1nc[nH]n1,98.0
CCOc1ccc(O[C@H](C)CNc2cnns2)cn1,165.2
C#CC(=O)[C@]1(O)CC[C@@H](SCc2ncn(CN)n2)C1,215.6

C11H11FO (±1 kJ/mol):

isomer,enthalpy above the lowest of these (kJ/mol)
O=C1[C@@H](F)CC[C@H]1c1ccccc1,0.0
O=C1[C@H](F)CC[C@H]1c1ccccc1,0.5